# Reaction energies (computed, gas phase, 298.15 K, ±0.4 to 0.9 kcal/mol)

reaction	reaction enthalpy (kcal/mol)
OCCC(Br)CCc1ccccc1 -> O=CCC(Br)CCc1ccccc1 + [H][H]	18.2
OCCC(Br)CCc1ccccc1 + ClCl -> OC(Cl)CC(Br)CCc1ccccc1 + Cl	-34.4
OCCC(Br)CCc1ccccc1 + O[N+](=O)[O-] -> O=[N+]([O-])c1ccccc1CCC(Br)CCO + O	-28.0
OCCC(Br)CCc1ccccc1 + C -> CCC(Br)CCc1ccccc1 + CO	5.8
OCCC(Br)CCc1ccccc1 -> OCCC=CCc1ccccc1 + Br	18.1
OCCC(Br)CCc1ccccc1 + O[N+](=O)[O-] -> O=[N+]([O-])c1ccc(CCC(Br)CCO)cc1 + O	-29.0
OCCC(Br)CCc1ccccc1 + C -> CCC(Br)CCO + Cc1ccccc1	3.8
OCCC(Br)CCc1ccccc1 + ClCl -> OCC(Cl)C(Br)CCc1ccccc1 + Cl	-29.4
OCCC(Br)CF -> O=CCC(Br)CF + [H][H]	18.5
OCCC(Br)CF + ClCl -> OCC(Cl)C(Br)CF + Cl	-28.6
OCCC(Br)CF + C -> CC(Br)CF + CCO	3.0
OCCC(Br)CF + N -> NC(CF)CCO + Br	2.0
OCCC(Br)CF -> C=CC(Br)CF + O	10.1
OCCC(Br)CF + C -> CCCO + FCCBr	7.3
OCCC(Br)CF -> OCCC=CF + Br	17.2
OCCC(Br)CF + ClCl -> OC(Cl)CC(Br)CF + Cl	-33.1
C#CC(C#N)CCN + [H][H] -> C=CC(C#N)CCN	-43.8
C#CC(C#N)CCN + ClCl -> C#CC(Cl)(C#N)CCN + Cl	-21.1
C#CC(C#N)CCN + C -> C#CCC#N + CCCN	5.9
C#CC(C#N)CCN + O -> C#CC(CCN)C(N)=O	-21.3
C#CC(C#N)CCN + ClCl -> C#CC(C#N)CC(N)Cl + Cl	-34.4
C#CC(C#N)CCN + C -> C#CC(C)CCN + C#N	6.1
C#CC(C#N)Cc1ccc(Cl)cc1 + C -> C#C + CC(C#N)Cc1ccc(Cl)cc1	1.7
C#CC(C#N)Cc1ccc(Cl)cc1 + O[N+](=O)[O-] -> C#CC(C#N)Cc1ccc(Cl)cc1[N+](=O)[O-] + O	-27.4
C#CC(C#N)Cc1ccc(Cl)cc1 + ClCl -> C#CC(C#N)Cc1ccc(Cl)cc1Cl + Cl	-29.5
C#CC(C#N)Cc1ccc(Cl)cc1 + ClCl -> C#CC(C#N)Cc1ccc(Cl)c(Cl)c1 + Cl	-27.2
C#CC(C#N)Cc1ccc(Cl)cc1 + O -> C#CC(Cc1ccc(Cl)cc1)C(N)=O	-23.3
C#CC(C#N)Cc1ccc(Cl)cc1 + O[N+](=O)[O-] -> C#CC(C#N)Cc1ccc(Cl)c([N+](=O)[O-])c1 + O	-23.3
C#CC(C#N)Cc1ccc(Cl)cc1 + [H][H] -> C=CC(C#N)Cc1ccc(Cl)cc1	-44.3
C#CC(C#N)Cc1ccc(Cl)cc1 + ClCl -> C#CC(C#N)C(Cl)c1ccc(Cl)cc1 + Cl	-26.8
C#CC(C)C#N + C -> C#CCC#N + CC	3.9
C#CC(C)C#N + O -> C#CC(C)C(N)=O	-21.8
C#CC(C)C#N + ClCl -> C#CC(C#N)CCl + Cl	-25.4
C#CC(C)C#N + ClCl -> C#CC(C)(Cl)C#N + Cl	-22.8
C#CC(C)C#N + [H][H] -> C=CC(C)C#N	-44.2
C#CC(C)C#N + C -> C#CC + CCC#N	-2.1
C#CCC(C#N)C(=O)OC + O -> C#CCC(C#N)C(=O)O + CO	5.9
C#CCC(C#N)C(=O)OC + ClCl -> C#CCC(C#N)C(=O)OCCl + Cl	-26.9
C#CCC(C#N)C(=O)OC + O -> C#CCC(C(N)=O)C(=O)OC	-22.0
C#CCC(C#N)C(=O)OC + ClCl -> C#CC(Cl)C(C#N)C(=O)OC + Cl	-24.1
C#CCC(C#N)C(=O)OC + C -> C#CCC(C)C(=O)OC + C#N	3.7
C#CCC(C#N)C(=O)OC + [H][H] -> C=CCC(C#N)C(=O)OC	-41.8
C#CCC(C#N)C(=O)OC + C -> C#CC + COC(=O)C(C)C#N	0.3
C#CCC(C#N)Cc1ccncc1 + ClCl -> C#CCC(C#N)C(Cl)c1ccncc1 + Cl	-26.9
C#CCC(C#N)Cc1ccncc1 + C -> C#CCC(C)Cc1ccncc1 + C#N	7.2
C#CCC(C#N)Cc1ccncc1 + C -> C#C + CCC(C#N)Cc1ccncc1	6.5
C#CCC(C#N)Cc1ccncc1 + O[N+](=O)[O-] -> C#CCC(C#N)Cc1ccncc1[N+](=O)[O-] + O	-26.5
C#CCC(C#N)Cc1ccncc1 + ClCl -> C#CC(Cl)C(C#N)Cc1ccncc1 + Cl	-24.3
C#CCC(C#N)Cc1ccncc1 + ClCl -> C#CCC(C#N)Cc1ccncc1Cl + Cl	-28.9
C#CCC(C#N)Cc1ccncc1 + [H][H] -> C=CCC(C#N)Cc1ccncc1	-40.2
C#CCC(C#N)Cc1ccncc1 + ClCl -> C#CCC(C#N)Cc1ccnc(Cl)c1 + Cl	-30.9
C=C(C)C(C#N)CC#N + Cl -> CC(CCl)C(C#N)CC#N	-14.1
C=C(C)C(C#N)CC#N + O -> CC(C)(O)C(C#N)CC#N	-14.3
C=C(C)C(C#N)CC#N + C=CC=C -> CC1(C(C#N)CC#N)CC=CCC1	-39.2
C=C(C)C(C#N)CC#N + ClCl -> C=C(C)C(C#N)C(Cl)C#N + Cl	-21.9
C=C(C)C(C#N)CC#N + ClCl -> C=C(C)C(Cl)(C#N)CC#N + Cl	-23.7
C=C(C)C(C#N)CC#N + [H][H] -> CC(C)C(C#N)CC#N	-30.6
C=C(C)C(C#N)CC#N + BrBr -> CC(Br)(CBr)C(C#N)CC#N	-26.1
C=C(C)C(C#N)CC#N + O -> CC(CO)C(C#N)CC#N	-9.3
C=C(C)C(C)C#N + O -> C=C(C)C(C)C(N)=O	-18.4
C=C(C)C(C)C#N + Br -> CC(C#N)C(C)(C)Br	-18.9
C=C(C)C(C)C#N + C -> C=C(C)CC + CC#N	1.9
C=C(C)C(C)C#N + ClCl -> C=C(CCl)C(C)C#N + Cl	-27.2
C=C(C)C(C)C#N + Cl -> CC(C#N)C(C)(C)Cl	-17.5
C=C(C)C(C)C#N + Cl -> CC(C#N)C(C)CCl	-13.9
C=C(C)C(C)C#N + O -> CC(C#N)C(C)(C)O	-14.5
C=C(C)C(C)C#N + ClCl -> C=C(C)C(C)(Cl)C#N + Cl	-25.7
C=CC(C#N)CBr + N -> C=CC(C#N)CN + Br	1.9
C=CC(C#N)CBr + Cl -> C=CC(C#N)CCl + Br	2.0
C=CC(C#N)CBr -> C=CC(=C)C#N + Br	9.6
C=CC(C#N)CBr + C -> C=CC(C)C#N + CBr	1.8
C=CC(C#N)CBr + O -> C=CC(CBr)C(N)=O	-19.6
C=CC(C#N)CBr + Br -> CC(Br)C(C#N)CBr	-19.2
C=CC(C#N)CBr + Cl -> N#CC(CBr)CCCl	-15.9
C=CC(C#N)CBr + C -> C#N + C=CC(C)CBr	6.3
C=CC(C#N)CCN + Cl -> N#CC(CCN)CCCl	-14.6
C=CC(C#N)CCN + C -> C=CC(C#N)CC + CN	5.4
C=CC(C#N)CCN + Br -> N#CC(CCN)CCBr	-17.1
C=CC(C#N)CCN + O -> CC(O)C(C#N)CCN	-12.8
C=CC(C#N)CCN + Cl -> CC(Cl)C(C#N)CCN	-17.0
C=CC(C#N)CCN + Br -> CC(Br)C(C#N)CCN	-18.7
C=CC(C#N)CCN + BrBr -> N#CC(CCN)C(Br)CBr	-27.1
C=CC(C#N)CCN + ClCl -> C=CC(Cl)(C#N)CCN + Cl	-24.2
C=CC(C#N)Cc1ccc(Cl)cc1 + ClCl -> C=CC(C#N)C(Cl)c1ccc(Cl)cc1 + Cl	-27.3
C=CC(C#N)Cc1ccc(Cl)cc1 + C -> C=CC + N#CCCc1ccc(Cl)cc1	2.9
C=CC(C#N)Cc1ccc(Cl)cc1 + O -> C=CC(Cc1ccc(Cl)cc1)C(N)=O	-18.9
C=CC(C#N)Cc1ccc(Cl)cc1 + [H][H] -> CCC(C#N)Cc1ccc(Cl)cc1	-31.5
C=CC(C#N)Cc1ccc(Cl)cc1 + O -> CC(O)C(C#N)Cc1ccc(Cl)cc1	-14.3
C=CC(C#N)Cc1ccc(Cl)cc1 + Cl -> N#CC(CCCl)Cc1ccc(Cl)cc1	-15.9
C=CC(C#N)Cc1ccc(Cl)cc1 + ClCl -> C=CC(C#N)Cc1ccc(Cl)cc1Cl + Cl	-29.7
C=CC(C#N)Cc1ccc(Cl)cc1 + Br -> CC(Br)C(C#N)Cc1ccc(Cl)cc1	-19.4